Acidities, calculated (isolated molecules, 298.15 K, from a machine-learned potential, ±0.5 kcal/mol)

O=C(O)C(Cc1ccncc1)c1ccco1

| ion formed | atom | deprotonation enthalpy (kcal/mol) |
| --- | --- | --- |
| O=C([O-])C(Cc1ccncc1)c1ccco1 | O | 333.2 |
| O=C(O)[C-](Cc1ccncc1)c1ccco1 | C | 343.7 |

C=Cc1cnccc1OC(C)=O

| ion formed | atom | deprotonation enthalpy (kcal/mol) |
| --- | --- | --- |
| C=Cc1cnccc1OC([CH2-])=O | C | 353.5 |

O=C(O)C1(F)CCCC1

| ion formed | atom | deprotonation enthalpy (kcal/mol) |
| --- | --- | --- |
| O=C([O-])C1(F)CCCC1 | O | 339.1 |

BC[N+](=O)[O-]

| ion formed | atom | deprotonation enthalpy (kcal/mol) |
| --- | --- | --- |
| B[CH-][N+](=O)[O-] | C | 327.9 |